# Reaction enthalpies from bond strengths, computed (gas phase, 298.15 K, bond dissociation enthalpies in kJ/mol, ±3 kJ/mol)

O=CC1CCC(=O)C(Cc2ccccc2)C1 + BrBr -> BrCc1ccccc1 + O=CC1CCC(=O)C(Br)C1
Broken: C-C in O=CC1CCC(=O)C(Cc2ccccc2)C1 294.9, Br-Br in BrBr 192.5
Formed: C-Br in BrCc1ccccc1 244.8, C-Br in O=CC1CCC(=O)C(Br)C1 258.4
ΔH = 487.4 - 503.2 = -15.8 kJ/mol